Tautomeric equilibria (calculated, isolated molecules, 298.15 K, ±0.018 eV)

{"tautomer_a": "C#Cc1ccc(C=C)[nH]1", "tautomer_b": "C#CC1=NC(=CC)C=C1", "delta_h_a_to_b_ev": 0.424, "delta_g_a_to_b_ev": 0.424}